Enthalpies of isomers, computed (gas phase, 298.15 K, from a machine-learned potential, ±1.9 kJ/mol)

C17H21NO2S2:

isomer: ΔH relative to the lowest isomer listed (kJ/mol)
C=Cc1c([C@H](C)C[C@@H](C)c2ccncc2)csc1S(C)(=O)=O: 0
C=Cc1c([C@H](C)C[C@H](C)c2ccncc2)csc1S(C)(=O)=O: 5

C5H4F3N3O3:

COC(=O)c1n[nH]c(OC(F)(F)F)n1: 0
O=C(OCOC(F)(F)F)c1cnn[nH]1: 38
[N-]=[N+]=NC(=O)CC(=O)OCC(F)(F)F: 77